# Electron affinities of radicals (computed, isolated molecules, 298.15 K, ±1.8 kJ/mol)

radical,anion,electron affinity (kJ/mol)
[O]C(=O)OCCl,O=C([O-])OCCl,408.6